## Bond dissociation enthalpies of O=C(c1ccco1)C1CO1, computed (isolated molecules, 298.15 K, from a machine-learned potential, ±0.02 eV)

{"bond": "C-H", "radicals_formed": "O=C(c1c[c]co1)C1CO1 + [H] (hydrogen atom)", "bond_dissociation_enthalpy_ev": 5.217}
{"bond": "C-H", "radicals_formed": "O=C(c1cc[c]o1)C1CO1 + [H] (hydrogen atom)", "bond_dissociation_enthalpy_ev": 5.192}
{"bond": "C-H", "radicals_formed": "O=C(c1[c]cco1)C1CO1 + [H] (hydrogen atom)", "bond_dissociation_enthalpy_ev": 5.172}
{"bond": "C-C", "radicals_formed": "O=[C]C1CO1 + [c]1ccco1", "bond_dissociation_enthalpy_ev": 4.625}
{"bond": "C-H", "radicals_formed": "O=C(c1ccco1)C1[CH]O1 + [H] (hydrogen atom)", "bond_dissociation_enthalpy_ev": 4.510}
{"bond": "C-H", "radicals_formed": "O=C([C]1CO1)c1ccco1 + [H] (hydrogen atom)", "bond_dissociation_enthalpy_ev": 4.197}
{"bond": "C-C", "radicals_formed": "O=[C]c1ccco1 + [CH]1CO1", "bond_dissociation_enthalpy_ev": 3.845}